## Isomers (calculated, isolated molecules, 298.15 K, machine-learned potential, ±0.011 eV)

### C10H18BrNO4

isomer: enthalpy above the lowest of these (eV)
COC(=O)[C@@H]1CCC[C@H](OC)[C@@H](NO)[C@H]1Br: 0.043
COC(=O)[C@@H]1CCC[C@@H](OC)[C@H](NO)[C@H]1Br: 0.075
COC(=O)[C@@H]1CCC[C@H](OC)[C@@H](NO)[C@@H]1Br: 0.047
COC(=O)[C@@H]1CCC[C@@H](OC)[C@@H](NO)[C@@H]1Br: 0.000

### C13H13NO2

C=CO[C@@H](/C=C/c1ccc(C#N)cc1)OC: 0.000
C=CO[C@@H](/C=C\c1ccc(C#N)cc1)OC: 0.087

### C14H24N2O2S

CN([C@@H]1CCCCCS1)[C@@H]1N[C@H]2C[C@@H]2C[C@H]1C(=O)O: 1.417
CN([C@@H]1CCCCCS1)[C@@H]1N[C@@H]2C[C@@H]2C[C@@H]1C(=O)O: 0.000
CN([C@@H]1CCCCCS1)[C@@H]1N[C@H]2C[C@@H]2C[C@@H]1C(=O)O: 1.489